Computed vibrations (isolated molecules, harmonic)

CC[C@@H]1SO[C@]2(N)[C@@](N)(S)CNC[C@]12F, C8H16FN3OS2:

Frequencies (harmonic, cm-1): 72, 98, 112, 132, 162, 203, 218, 231, 252, 264, 265, 286, 296, 308, 318, 338, 364, 383, 396, 416, 431, 452, 493, 537, 565, 591, 656, 680, 714, 748, 796, 812, 834, 852, 867, 880, 893, 924, 950, 959, 1004, 1058, 1066, 1086, 1101, 1132, 1143, 1163, 1169, 1188, 1192, 1229, 1263, 1290, 1310, 1321, 1343, 1348, 1379, 1392, 1408, 1412, 1421, 1473, 1486, 1491, 1508, 1512, 1517, 1628, 1653, 2708, 3032, 3038, 3039, 3041, 3056, 3092, 3093, 3111, 3115, 3124, 3488, 3499, 3514, 3593, 3594
Zero-point energy: 6.916 eV
Entropy at 298.15 K (vibrations below 60 cm^-1 counted as 60): 504.2 J/(mol K)
Rotational constants (GHz): 0.902, 0.389, 0.355

CC[C@@H]1SOC[C@]1(CN)C(F)(F)F, C7H12F3NOS:

Frequencies (harmonic, cm-1): 33, 76, 113, 141, 145, 192, 204, 226, 243, 275, 292, 312, 319, 334, 367, 412, 469, 517, 555, 597, 607, 679, 718, 730, 780, 828, 833, 879, 966, 976, 1032, 1060, 1065, 1080, 1105, 1126, 1140, 1153, 1199, 1213, 1228, 1243, 1282, 1319, 1335, 1359, 1366, 1394, 1412, 1420, 1431, 1490, 1504, 1506, 1514, 1516, 1669, 3023, 3031, 3042, 3056, 3087, 3097, 3105, 3116, 3123, 3124, 3528, 3614
Zero-point energy: 5.388 eV
Entropy at 298.15 K (vibrations below 60 cm^-1 counted as 60): 472.9 J/(mol K)
Rotational constants (GHz): 0.902, 0.616, 0.539